Isomers, calculated (gas phase, 298.15 K)

C8H9FSi (±0.2 kcal/mol):

isomer: ΔH relative to the lowest isomer listed (kcal/mol)
Fc1ccc(/C=C/[SiH3])cc1: 0.0
Fc1ccc(/C=C\[SiH3])cc1: 2.3

C10H19O4P (±0.7 kcal/mol):

C=C[C@@H]1CCC[C@@H](OP(=O)(OC)OC)C1: 0.0
COC(=O)[C@@H](O)[P@](C)[C@H]1CC[C@H](O)CC1: 60.8

C10H10F3NOSi (±0.3 kcal/mol):

O=C(C[SiH3])/N=C\c1ccc(C(F)(F)F)cc1: 3.7
O=C(C[SiH3])/N=C/c1ccc(C(F)(F)F)cc1: 0.0